Calculated tautomeric equilibria (isolated molecules, 298.15 K, machine-learned potential, ±0.02 eV)

tautomer A,tautomer B,ΔH (A to B) (eV),ΔG (A to B) (eV)
C=C(O)OC(S)=CC1CC1,CC(=O)OC(=S)CC1CC1,-1.167,-1.174
CC(=O)OC(S)=CC1CC1,CC(=O)OC(=S)CC1CC1,-0.093,-0.076
C=C(O)OC(=S)CC1CC1,CC(=O)OC(=S)CC1CC1,-0.757,-0.792
N=C(O)CC(O)c1ccccc1,NC(=O)CC(O)c1ccccc1,-0.606,-0.625
NC(O)=CC(O)c1ccccc1,NC(=O)CC(O)c1ccccc1,-1.006,-1.024
CC(C)c1cnc(=O)[nH]c1,CC(C)c1cnc(O)nc1,-0.135,-0.121
[O-][N+](O)=C1N=CN=N1,O=[N+]([O-])c1nc[nH]n1,-1.056,-1.075
O=[N+]([O-])C1N=CN=N1,O=[N+]([O-])c1nc[nH]n1,-1.239,-1.223
O=[N+]([O-])c1ncn[nH]1,O=[N+]([O-])c1nc[nH]n1,0.024,0.019
O=[N+]([O-])c1nnc[nH]1,O=[N+]([O-])c1nc[nH]n1,-0.213,-0.216
C#Cc1c[nH]ccc1=S,C#Cc1cnccc1S,-0.390,-0.394
C#CC1C=NC=CC1=S,C#Cc1cnccc1S,-1.449,-1.431
CP(C)C(N)(O)C=C(O)O,CP(C)C(N)(O)CC(=O)O,-0.837,-0.860